## Computed vibrations (isolated molecules, harmonic)

### COc1ccc(C[C@H](Br)c2ccc(F)cc2)cc1, C15H14BrFO

Frequencies (harmonic, cm-1): 19, 26, 43, 51, 74, 100, 138, 154, 169, 197, 252, 259, 299, 353, 374, 409, 420, 423, 437, 454, 508, 528, 543, 552, 637, 646, 685, 729, 739, 742, 786, 825, 828, 839, 848, 850, 863, 947, 954, 968, 975, 977, 1031, 1034, 1050, 1082, 1112, 1127, 1172, 1178, 1183, 1197, 1199, 1213, 1227, 1239, 1267, 1290, 1315, 1323, 1336, 1338, 1351, 1376, 1451, 1455, 1480, 1489, 1507, 1518, 1552, 1555, 1629, 1644, 1658, 1664, 3022, 3056, 3090, 3101, 3117, 3159, 3169, 3176, 3184, 3186, 3206, 3216, 3218, 3220
Zero-point energy: 158.7 kcal/mol
Entropy at 298.15 K (vibrations below 60 cm^-1 counted as 60): 550.3 J/(mol K)
Rotational constants (GHz): 0.393, 0.206, 0.146

### COc1ccc(C[C@H](S)Br)cc1, C9H11BrOS

Frequencies (harmonic, cm-1): 33, 48, 80, 98, 161, 181, 215, 254, 274, 305, 332, 374, 404, 429, 491, 516, 542, 605, 647, 693, 727, 768, 827, 836, 853, 935, 956, 976, 981, 1011, 1033, 1082, 1128, 1183, 1184, 1198, 1212, 1219, 1243, 1275, 1292, 1337, 1356, 1372, 1455, 1476, 1480, 1507, 1517, 1556, 1628, 1664, 2692, 3023, 3041, 3092, 3094, 3121, 3159, 3178, 3189, 3207, 3221
Zero-point energy: 112.9 kcal/mol
Entropy at 298.15 K (vibrations below 60 cm^-1 counted as 60): 469.3 J/(mol K)
Rotational constants (GHz): 1.089, 0.301, 0.262

### COc1ccc(CCBr)cc1, C9H11BrO

Frequencies (harmonic, cm-1): 33, 50, 74, 100, 174, 190, 240, 266, 348, 379, 423, 444, 529, 541, 646, 660, 730, 761, 776, 826, 840, 858, 949, 976, 980, 1031, 1062, 1083, 1113, 1143, 1183, 1196, 1213, 1227, 1244, 1286, 1301, 1336, 1349, 1356, 1454, 1480, 1485, 1500, 1507, 1518, 1556, 1630, 1665, 3022, 3057, 3090, 3099, 3106, 3159, 3168, 3171, 3173, 3207, 3220
Zero-point energy: 113.2 kcal/mol
Entropy at 298.15 K (vibrations below 60 cm^-1 counted as 60): 445.7 J/(mol K)
Rotational constants (GHz): 3.577, 0.224, 0.217

### CP(C)[C@H](Br)CF, C4H9BrFP

Frequencies (harmonic, cm-1): 70, 94, 146, 175, 188, 210, 236, 248, 302, 323, 494, 654, 671, 719, 738, 839, 886, 909, 958, 977, 1053, 1114, 1168, 1253, 1293, 1319, 1334, 1418, 1462, 1468, 1475, 1483, 1504, 3033, 3039, 3054, 3083, 3120, 3124, 3126, 3127, 3153
Zero-point energy: 78.7 kcal/mol
Entropy at 298.15 K (vibrations below 60 cm^-1 counted as 60): 408.5 J/(mol K)
Rotational constants (GHz): 1.581, 1.202, 0.858